Distorted molecules: calculated positions (Å), relaxed positions (Å), forces (kcal/mol/Å, ±0.2) and work on the way back, half of force times distance (kcal/mol); atoms in the order of the SMILES, hydrogens last

c1ccc(C[C@@H]2N[C@H]2[C@H]2CO2)cc1:

26
positions, relaxed positions, forces, work
C -2.181 2.857 -1.786 -2.112 3.049 -1.765 21.0 115.9 -76.6 11.0
C -2.739 2.117 -0.834 -2.570 2.159 -0.798 6.7 -50.3 63.4 0.7
C -1.785 1.489 -0.003 -1.667 1.473 0.005 61.0 -17.2 -18.8 3.7
C -0.331 1.642 -0.242 -0.292 1.665 -0.148 18.8 -1.6 42.3 2.3
C 0.849 0.788 0.571 0.681 0.893 0.701 -399.6 -135.7 11.2 27.2
C 0.796 -0.596 0.308 0.720 -0.565 0.325 43.6 -39.7 -34.8 -2.6
N -0.276 -1.364 1.094 -0.331 -1.416 0.913 -1.9 -7.7 -84.1 7.9
C 1.120 -1.575 1.396 1.068 -1.614 1.304 3.2 8.3 -13.8 0.4
C 1.813 -2.747 0.914 1.779 -2.840 0.840 -186.5 -81.4 -17.9 7.6
C 1.079 -4.094 0.659 1.148 -4.157 0.905 63.6 -85.6 160.3 24.6
O 1.403 -3.419 -0.404 1.251 -3.447 -0.339 -27.1 54.2 -50.5 -0.3
C 0.254 2.669 -1.114 0.156 2.558 -1.120 -102.6 -100.1 29.9 10.5
C -0.743 3.118 -1.971 -0.747 3.247 -1.925 -1.4 26.7 20.8 2.2
H -2.851 3.645 -2.294 -2.815 3.584 -2.388 25.1 -38.2 3.2 1.5
H -3.820 1.916 -0.593 -3.632 2.003 -0.667 29.2 16.0 -17.1 4.1
H -2.147 0.741 0.688 -2.020 0.773 0.751 9.8 -0.4 7.0 0.8
H 1.471 1.328 0.761 1.680 1.320 0.596 324.3 234.2 40.5 29.6
H 0.520 0.824 1.737 0.400 0.963 1.754 -4.8 -4.3 -48.1 -0.4
H 1.093 -0.913 -0.864 0.974 -0.781 -0.706 -26.3 8.5 78.4 8.3
H -0.462 -1.931 0.232 -0.566 -2.133 0.231 -16.1 -11.6 34.8 2.0
H 1.300 -1.348 2.455 1.294 -1.316 2.322 10.8 9.5 -15.9 1.2
H 2.720 -2.880 0.789 2.862 -2.793 0.864 203.9 -5.9 4.0 14.4
H 1.747 -5.183 1.050 1.762 -5.045 0.969 -36.8 70.6 -40.6 6.2
H 0.173 -4.178 1.303 0.143 -4.234 1.298 -9.0 10.4 -41.8 -0.1
H 1.309 2.622 -1.165 1.219 2.716 -1.246 17.8 19.9 -11.1 0.6
H -0.306 3.900 -2.572 -0.383 3.937 -2.673 -26.9 5.5 -24.6 2.4

Sum of the work: 165.7 kcal/mol. Energy above the relaxed shape: 180.0 kcal/mol

CC(=O)CC[C@@H](C)OC(=O)CC(C)C:

34
positions, relaxed positions, forces, work
C 1.295 1.041 -3.190 1.324 1.049 -3.199 58.8 -9.1 -13.2 0.9
C 1.301 -0.381 -2.717 1.312 -0.374 -2.716 15.3 59.5 52.6 0.3
O 0.986 -1.274 -3.400 0.981 -1.297 -3.429 -23.0 -71.2 -54.3 1.7
C 1.740 -0.604 -1.276 1.755 -0.604 -1.285 15.9 -3.9 -3.9 0.1
C 1.295 -1.960 -0.711 1.288 -1.938 -0.729 -2.4 23.3 -13.4 0.4
C -0.210 -2.065 -0.579 -0.220 -2.076 -0.610 -9.2 -0.6 -21.6 0.4
C -0.618 -3.467 -0.209 -0.633 -3.473 -0.207 -38.4 2.7 12.9 0.3
O -0.729 -1.178 0.449 -0.717 -1.202 0.441 14.4 -19.4 -5.5 0.3
C -1.154 0.008 0.060 -1.169 0.007 0.084 -26.6 27.4 30.9 0.6
O -1.121 0.473 -1.048 -1.112 0.449 -1.040 6.8 -3.5 -14.2 0.0
C -1.749 0.779 1.252 -1.736 0.767 1.252 53.4 -33.9 4.4 0.6
C -0.819 1.931 1.665 -0.829 1.933 1.662 -16.4 -11.6 9.5 0.1
C 0.488 1.415 2.240 0.498 1.429 2.214 24.1 4.5 -46.8 0.8
C -1.563 2.746 2.700 -1.541 2.804 2.688 33.2 74.2 -22.7 2.7
H 0.528 1.551 -2.707 0.508 1.576 -2.704 -31.0 22.9 18.5 0.6
H 2.277 1.499 -2.912 2.256 1.541 -2.922 -18.4 -3.6 -2.3 0.1
H 1.209 1.088 -4.269 1.184 1.081 -4.274 -5.0 -1.0 -1.7 0.1
H 1.421 0.241 -0.670 1.425 0.236 -0.674 -1.2 -0.5 1.9 0.0
H 2.849 -0.548 -1.308 2.849 -0.565 -1.289 -10.1 -1.4 2.7 0.0
H 1.770 -2.094 0.243 1.728 -2.112 0.255 3.5 -6.5 12.6 0.1
H 1.619 -2.745 -1.394 1.633 -2.733 -1.392 0.6 -0.3 1.1 0.0
H -0.677 -1.757 -1.538 -0.699 -1.782 -1.541 5.8 -5.1 13.3 0.0
H -0.144 -3.736 0.729 -0.171 -3.748 0.740 0.3 -3.6 3.4 0.0
H -0.302 -4.160 -0.973 -0.315 -4.183 -0.969 0.7 -3.5 -4.7 0.0
H -1.749 -3.551 -0.071 -1.713 -3.537 -0.099 35.2 2.8 -5.5 0.7
H -2.665 1.165 0.950 -2.703 1.158 0.934 -38.9 14.1 -11.6 0.8
H -1.867 0.067 2.092 -1.887 0.096 2.097 -2.0 11.0 -8.4 0.2
H -0.662 2.557 0.782 -0.639 2.529 0.766 4.6 -2.3 2.1 0.1
H 1.024 0.786 1.470 1.030 0.806 1.494 -8.7 15.3 18.9 0.4
H 1.144 2.246 2.520 1.147 2.263 2.482 -1.6 -3.5 -2.1 0.0
H 0.354 0.801 3.092 0.332 0.827 3.110 -8.6 -14.4 21.5 0.1
H -1.777 2.242 3.593 -1.771 2.227 3.584 -7.0 -21.7 27.4 0.0
H -0.895 3.657 2.970 -0.915 3.645 2.984 -25.1 -32.0 -5.1 0.4
H -2.476 3.183 2.281 -2.477 3.199 2.292 1.1 -5.1 3.3 0.0

Sum of the work: 12.6 kcal/mol. Energy above the relaxed shape: 12.5 kcal/mol